## Computed bond dissociation enthalpy by substituent (gas phase, 298.15 K, machine-learned potential, ±0.5 kcal/mol)

| substituent | molecule | product | bond dissociation enthalpy (kcal/mol) |
| --- | --- | --- | --- |
| acetyl | C#Cc1cnc(C(C)=O)nc1 | C#Cc1[c]nc(C(C)=O)nc1 + [H] | 107.3 |
| hydroxymethyl | C#Cc1cnc(CO)nc1 | C#Cc1[c]nc(CO)nc1 + [H] | 107.8 |
| mercapto | C#Cc1cnc(S)nc1 | C#Cc1[c]nc(S)nc1 + [H] | 107.9 |
| chloro | C#Cc1cnc(Cl)nc1 | C#Cc1[c]nc(Cl)nc1 + [H] | 108.5 |
| nitro | C#Cc1cnc([N+](=O)[O-])nc1 | C#Cc1[c]nc([N+](=O)[O-])nc1 + [H] | 109.3 |

| substituent | molecule | product | bond dissociation enthalpy (kcal/mol) |
| --- | --- | --- | --- |
| 4-chlorophenyl | COC(C#N)(Cc1ccc(Cl)cc1)OC | [CH3] + COC([O])(C#N)Cc1ccc(Cl)cc1 | 85.7 |
| 4-(trifluoromethyl)phenyl | COC(C#N)(Cc1ccc(C(F)(F)F)cc1)OC | [CH3] + COC([O])(C#N)Cc1ccc(C(F)(F)F)cc1 | 86.1 |
| vinyl | C=CCC(C#N)(OC)OC | C=CCC([O])(C#N)OC + [CH3] | 86.2 |
| H | COC(C)(C#N)OC | [CH3] + COC(C)([O])C#N | 86.4 |
| cyano | COC(C#N)(CC#N)OC | [CH3] + COC([O])(C#N)CC#N | 88.9 |

| substituent | molecule | product | bond dissociation enthalpy (kcal/mol) |
| --- | --- | --- | --- |
| ethynyl | C#CCNC(=O)NCOC(C)=O | C#C[CH2] + CC(=O)OCNC([NH])=O | 78.7 |
| trifluoromethyl | CC(=O)OCNC(=O)NCC(F)(F)F | CC(=O)OCNC([NH])=O + [CH2]C(F)(F)F | 93.5 |
| aminomethyl | CC(=O)OCNC(=O)NCCN | CC(=O)OCNC([NH])=O + [CH2]CN | 93.6 |
| nitro | CC(=O)OCNC(=O)NC[N+](=O)[O-] | CC(=O)OCNC([NH])=O + [CH2][N+](=O)[O-] | 95.4 |
| methylsulfonyl | CC(=O)OCNC(=O)NCS(C)(=O)=O | CC(=O)OCNC([NH])=O + [CH2]S(C)(=O)=O | 96.4 |